## Calculated vibrations (isolated molecules, harmonic)

### OCCC[C@H](Br)c1ccccc1, C10H13BrO

Harmonic vibrations (cm^-1): 40, 56, 78, 95, 130, 170, 192, 246, 278, 310, 342, 410, 417, 492, 515, 570, 625, 676, 711, 775, 793, 833, 860, 897, 928, 938, 989, 992, 1007, 1018, 1047, 1060, 1092, 1114, 1122, 1162, 1174, 1193, 1200, 1231, 1268, 1288, 1326, 1352, 1369, 1387, 1395, 1406, 1429, 1482, 1491, 1493, 1519, 1533, 1633, 1651, 3018, 3027, 3046, 3069, 3089, 3094, 3153, 3176, 3180, 3189, 3198, 3208, 3824
Zero-point energy: 5.708 eV
Entropy at 298.15 K (vibrations below 60 cm^-1 counted as 60): 465.1 J/(mol K)
Rotational constants (GHz): 0.686, 0.569, 0.379

### OCCC[C@H]([SiH3])Br, C4H11BrOSi

Harmonic vibrations (cm^-1): 42, 68, 141, 149, 170, 193, 257, 283, 309, 389, 486, 538, 632, 665, 769, 818, 875, 938, 950, 959, 962, 992, 1080, 1104, 1113, 1143, 1182, 1226, 1258, 1302, 1337, 1388, 1397, 1456, 1474, 1485, 1537, 2241, 2266, 2275, 3011, 3034, 3045, 3059, 3078, 3099, 3102, 3859
Zero-point energy: 3.914 eV
Entropy at 298.15 K (vibrations below 60 cm^-1 counted as 60): 417.1 J/(mol K)
Rotational constants (GHz): 1.683, 0.893, 0.659

### S[C@H](Br)CCc1ccccc1, C9H11BrS

Harmonic vibrations (cm^-1): 27, 46, 54, 144, 172, 191, 266, 269, 331, 368, 411, 415, 500, 539, 579, 628, 712, 754, 761, 778, 860, 864, 928, 935, 983, 989, 1006, 1016, 1019, 1051, 1098, 1108, 1159, 1174, 1200, 1213, 1233, 1250, 1309, 1329, 1354, 1377, 1384, 1474, 1486, 1496, 1534, 1632, 1654, 2698, 3037, 3050, 3085, 3106, 3116, 3165, 3176, 3187, 3196, 3208
Zero-point energy: 4.778 eV
Entropy at 298.15 K (vibrations below 60 cm^-1 counted as 60): 448.4 J/(mol K)
Rotational constants (GHz): 1.114, 0.398, 0.348

### S[C@H](Br)COc1ccccc1, C8H9BrOS

Harmonic vibrations (cm^-1): 29, 42, 95, 120, 165, 225, 244, 284, 333, 418, 419, 483, 513, 572, 622, 645, 701, 716, 764, 830, 841, 899, 956, 978, 992, 998, 1016, 1047, 1074, 1102, 1125, 1172, 1196, 1201, 1276, 1282, 1302, 1333, 1360, 1416, 1492, 1504, 1536, 1639, 1653, 2709, 3011, 3068, 3129, 3186, 3192, 3205, 3212, 3220
Zero-point energy: 4.125 eV
Entropy at 298.15 K (vibrations below 60 cm^-1 counted as 60): 442.7 J/(mol K)
Rotational constants (GHz): 1.417, 0.307, 0.287

### S[C@H](Br)Cc1ccc(Cl)cc1, C8H8BrClS

Harmonic vibrations (cm^-1): 34, 53, 81, 139, 183, 213, 283, 301, 308, 367, 394, 421, 464, 536, 566, 643, 668, 704, 742, 811, 845, 852, 938, 966, 979, 985, 1013, 1037, 1121, 1123, 1183, 1200, 1219, 1238, 1276, 1315, 1344, 1373, 1439, 1478, 1532, 1620, 1647, 2694, 3045, 3098, 3121, 3182, 3193, 3212, 3214
Zero-point energy: 3.744 eV
Entropy at 298.15 K (vibrations below 60 cm^-1 counted as 60): 447.5 J/(mol K)
Rotational constants (GHz): 1.161, 0.286, 0.255

### SC[C@H](Br)c1ccc(Cl)cc1, C8H8BrClS

Harmonic vibrations (cm^-1): 32, 46, 99, 132, 153, 179, 250, 261, 288, 330, 383, 414, 466, 529, 630, 648, 680, 729, 749, 796, 836, 842, 849, 965, 983, 1019, 1035, 1063, 1121, 1123, 1173, 1198, 1202, 1233, 1293, 1308, 1326, 1379, 1443, 1474, 1532, 1622, 1646, 2701, 3081, 3124, 3143, 3183, 3186, 3213, 3215
Zero-point energy: 3.738 eV
Entropy at 298.15 K (vibrations below 60 cm^-1 counted as 60): 453.0 J/(mol K)
Rotational constants (GHz): 0.870, 0.309, 0.250